Tautomers, computed (gas phase, 298.15 K, machine-learned potential, ±0.5 kcal/mol)

| tautomer A | tautomer B | ΔH (A to B) (kcal/mol) | ΔG (A to B) (kcal/mol) |
| --- | --- | --- | --- |
| CNC(=O)C(N)OC | CN=C(O)C(N)OC | 13.3 | 13.8 |
| CNC(=O)C(N)OC | CNC(O)=C(N)OC | 27.1 | 27.5 |
| CNC(=O)C(N)OC | CNC(O)C(=N)OC | 13.4 | 14.7 |
| COC(=O)c1nnsc1NO | COC(=O)C1=NNSC1N=O | 32.1 | 31.4 |
| COC(=O)c1nnsc1NO | COC(O)=C1N=NSC1=NO | 13.8 | 14.2 |
| COC(=O)c1nnsc1NO | COC(=O)c1n[nH]sc1=NO | 10.9 | 10.6 |
| COC(=O)c1nnsc1NO | COC(O)=C1N=NSC1N=O | 40.7 | 40.1 |